## Tautomers, computed (isolated molecules, 298.15 K, ±0.4 kcal/mol)

tautomer A,tautomer B,ΔH (A to B) (kcal/mol),ΔG (A to B) (kcal/mol),B at equilibrium (%)
COC(=O)C=C(C)S,C=C(S)C=C(O)OC,28.3,28.2,<1
COC(=O)C=C(C)S,C=C(S)CC(=O)OC,7.0,6.9,<1
COC(=O)C=C(C)S,COC(O)=CC(C)=S,8.1,8.4,<1
COC(=O)C=C(C)S,COC(=O)CC(C)=S,5.1,4.6,<1